**Reaction enthalpies from bond strengths, calculated (gas phase, 298.15 K, bond dissociation enthalpies in kcal/mol, from a machine-learned potential, ±0.5 kcal/mol)**

COCCPF + ClCl -> COCCl + FPCCl; broken C-C in COCCPF 83.0, Cl-Cl in ClCl 57.8; formed C-Cl in COCCl 83.4, C-Cl in FPCCl 78.1; ΔH 140.8 - 161.5 = -20.7 kcal/mol

COC(=O)c1ccc(Cl)nc1 + CCl -> COC(=O)c1ccc(Cl)nc1C + Cl; broken C-H in COC(=O)c1ccc(Cl)nc1 109.2, C-Cl in CCl 83.6; formed C-C in COC(=O)c1ccc(Cl)nc1C 100.5, H-Cl in Cl 103.0; ΔH 192.8 - 203.5 = -10.7 kcal/mol

N=CN + C -> CN=CN + [H][H]; broken N-H in N=CN 96.8, C-H in C 104.7; formed N-C in CN=CN 79.3, H-H in [H][H] 104.1; ΔH 201.5 - 183.4 = 18.1 kcal/mol